## Effects of one substituent (computed, isolated molecules, 298.15 K, machine-learned potential, ±3 kJ/mol)

### Bond dissociation enthalpy

substituent: molecule; product; bond dissociation enthalpy (kJ/mol)
dimethylamino: CC(C)C(N)C(=O)OCN(C)C; CC(C)[CH]N + CN(C)CO[C]=O; 357
methoxy: COCOC(=O)C(N)C(C)C; COCO[C]=O + CC(C)[CH]N; 360
fluoro: CC(C)C(N)C(=O)OCF; CC(C)[CH]N + O=[C]OCF; 362
methylthio: CSCOC(=O)C(N)C(C)C; CSCO[C]=O + CC(C)[CH]N; 362
amino: CC(C)C(N)C(=O)OCN; CC(C)[CH]N + NCO[C]=O; 362
isopropyl: CC(C)COC(=O)C(N)C(C)C; CC(C)CO[C]=O + CC(C)[CH]N; 362
tert-butyl: CC(C)C(N)C(=O)OCC(C)(C)C; CC(C)[CH]N + CC(C)(C)CO[C]=O; 363
vinyl: C=CCOC(=O)C(N)C(C)C; C=CCO[C]=O + CC(C)[CH]N; 364
phenyl: CC(C)C(N)C(=O)OCc1ccccc1; CC(C)[CH]N + O=[C]OCc1ccccc1; 365
chloro: CC(C)C(N)C(=O)OCCl; CC(C)[CH]N + O=[C]OCCl; 365
acetamido: CC(=O)NCOC(=O)C(N)C(C)C; CC(=O)NCO[C]=O + CC(C)[CH]N; 366
benzyl: CC(C)C(N)C(=O)OCCc1ccccc1; CC(C)[CH]N + O=[C]OCCc1ccccc1; 366
mercapto: CC(C)C(N)C(=O)OCS; CC(C)[CH]N + O=[C]OCS; 367
acetoxy: CC(=O)OCOC(=O)C(N)C(C)C; CC(=O)OCO[C]=O + CC(C)[CH]N; 367
hydroxy: CC(C)C(N)C(=O)OCO; CC(C)[CH]N + O=[C]OCO; 368
formyl: CC(C)C(N)C(=O)OCC=O; CC(C)[CH]N + O=[C]OCC=O; 371
bromo: CC(C)C(N)C(=O)OCBr; CC(C)[CH]N + O=[C]OCBr; 371
methoxycarbonyl: COC(=O)COC(=O)C(N)C(C)C; COC(=O)CO[C]=O + CC(C)[CH]N; 371
trifluoromethyl: CC(C)C(N)C(=O)OCC(F)(F)F; CC(C)[CH]N + O=[C]OCC(F)(F)F; 372
acetyl: CC(=O)COC(=O)C(N)C(C)C; CC(=O)CO[C]=O + CC(C)[CH]N; 373

### Deprotonation enthalpy

substituent: molecule; product; deprotonation enthalpy (kJ/mol)
formyl: O=CNC(=S)NCCO; O=CNC(=S)[N-]CCO; 1382
cyanomethyl: N#CCNC(=S)NCCO; N#CCNC(=S)[N-]CCO; 1387
phenyl: OCCNC(=S)Nc1ccccc1; OCC[N-]C(=S)Nc1ccccc1; 1394
2-furyl: OCCNC(=S)Nc1ccco1; OCC[N-]C(=S)Nc1ccco1; 1406
4-aminophenyl: Nc1ccc(NC(=S)NCCO)cc1; Nc1ccc(NC(=S)[N-]CCO)cc1; 1411
benzyl: OCCNC(=S)NCc1ccccc1; OCC[N-]C(=S)NCc1ccccc1; 1417
H: NC(=S)NCCO; NC(=S)[N-]CCO; 1420

### Proton affinity

substituent: molecule; product; proton affinity (kJ/mol)
nitro: NC(C(=O)NCCc1ccccc1)[N+](=O)[O-]; [NH3+]C(C(=O)NCCc1ccccc1)[N+](=O)[O-]; 893
cyano: N#CC(N)C(=O)NCCc1ccccc1; N#CC([NH3+])C(=O)NCCc1ccccc1; 906
fluoro: NC(F)C(=O)NCCc1ccccc1; [NH3+]C(F)C(=O)NCCc1ccccc1; 906
chloro: NC(Cl)C(=O)NCCc1ccccc1; [NH3+]C(Cl)C(=O)NCCc1ccccc1; 911
formyl: NC(C=O)C(=O)NCCc1ccccc1; [NH3+]C(C=O)C(=O)NCCc1ccccc1; 914
acetoxy: CC(=O)OC(N)C(=O)NCCc1ccccc1; CC(=O)OC([NH3+])C(=O)NCCc1ccccc1; 918
trifluoromethyl: NC(C(=O)NCCc1ccccc1)C(F)(F)F; [NH3+]C(C(=O)NCCc1ccccc1)C(F)(F)F; 918
hydroxy: NC(O)C(=O)NCCc1ccccc1; [NH3+]C(O)C(=O)NCCc1ccccc1; 927
carbamoyl: NC(=O)C(N)C(=O)NCCc1ccccc1; NC(=O)C([NH3+])C(=O)NCCc1ccccc1; 941
mercapto: NC(S)C(=O)NCCc1ccccc1; [NH3+]C(S)C(=O)NCCc1ccccc1; 942
methoxy: COC(N)C(=O)NCCc1ccccc1; COC([NH3+])C(=O)NCCc1ccccc1; 942
acetyl: CC(=O)C(N)C(=O)NCCc1ccccc1; CC(=O)C([NH3+])C(=O)NCCc1ccccc1; 943
vinyl: C=CC(N)C(=O)NCCc1ccccc1; C=CC([NH3+])C(=O)NCCc1ccccc1; 948
amino: NC(N)C(=O)NCCc1ccccc1; NC([NH3+])C(=O)NCCc1ccccc1; 951
acetamido: CC(=O)NC(N)C(=O)NCCc1ccccc1; CC(=O)NC([NH3+])C(=O)NCCc1ccccc1; 954
methoxycarbonyl: COC(=O)C(N)C(=O)NCCc1ccccc1; COC(=O)C([NH3+])C(=O)NCCc1ccccc1; 958
dimethylamino: CN(C)C(N)C(=O)NCCc1ccccc1; CN(C)C([NH3+])C(=O)NCCc1ccccc1; 959
ethyl: CCC(N)C(=O)NCCc1ccccc1; CCC([NH3+])C(=O)NCCc1ccccc1; 960
cyclopropyl: NC(C(=O)NCCc1ccccc1)C1CC1; [NH3+]C(C(=O)NCCc1ccccc1)C1CC1; 969
tert-butyl: CC(C)(C)C(N)C(=O)NCCc1ccccc1; CC(C)(C)C([NH3+])C(=O)NCCc1ccccc1; 973